## Calculated bonds broken and formed (isolated molecules, 298.15 K, bond dissociation enthalpies in kJ/mol, machine-learned potential, ±2 kJ/mol)

COCC(=O)Oc1ccccc1 + OO -> Oc1ccccc1 + COCC(=O)OO: ΔH -24 kJ/mol
  broken: C-O in COCC(=O)Oc1ccccc1 424, O-O in OO 210
  formed: C-O in Oc1ccccc1 466, O-O in COCC(=O)OO 192